Geometry, calculated (gas phase, Å, at the energy minimum):

43
C14H19B2N3O5
B 0.813 3.280 2.317
C -1.505 -2.175 -3.331
B -0.887 5.498 0.687
H -0.704 3.075 3.506
H -1.763 7.175 0.123
N -0.018 3.075 1.063
H -0.331 -4.567 -2.133
O 1.091 0.977 2.095
H -2.027 -1.305 -2.935
C 0.703 -1.767 1.241
N 0.453 -5.592 -0.425
N -0.995 1.956 -0.616
C -0.778 3.990 0.361
H 0.891 -2.734 3.129
H 0.061 0.120 -1.512
O 0.215 3.334 3.531
O -0.141 5.971 1.724
H 0.865 -3.896 1.188
C -0.010 -2.076 -3.030
H 0.389 -1.177 -3.501
H -2.026 3.638 -1.423
C -0.186 1.879 0.433
C 0.947 -1.726 2.724
H -1.941 -3.061 -2.869
H -1.687 -2.227 -4.404
C 0.488 -4.514 -1.408
H 1.926 -1.308 2.951
C 0.689 -3.005 0.603
H 0.563 -6.482 -0.890
C 0.251 -0.765 -0.922
C 0.261 -2.003 -1.549
H 2.446 3.636 1.334
C 0.500 0.724 1.047
H 1.412 -4.620 -1.981
H -0.448 -5.612 0.036
C 0.471 -0.624 0.452
H 0.517 -2.919 -3.476
H -0.224 6.904 1.923
H 0.219 -1.099 3.236
O -1.723 6.243 -0.093
O 2.108 3.663 2.228
C -1.361 3.263 -0.664
C 0.475 -3.146 -0.766

Structure: CCc1cc(C(=O)c2ncc(B(O)O)n2B(O)O)c(C)cc1CN